Computed proton affinities (gas phase, 298.15 K, machine-learned potential, ±0.02 eV):

**CCCC(=O)OCC(C)=O**

| ion formed | atom | proton affinity (eV) |
| --- | --- | --- |
| CCCC(=[OH+])OCC(C)=O | O | 8.863 |
| CCCC(=O)[OH+]CC(C)=O | O | 8.240 |

**O=CCOC(=O)CC=O**

| ion formed | atom | proton affinity (eV) |
| --- | --- | --- |
| O=CCOC(=[OH+])CC=O | O | 8.785 |
| O=CCC(=O)OCC=[OH+] | O | 8.732 |

**CCOC(=S)CBr**

| ion formed | atom | proton affinity (eV) |
| --- | --- | --- |
| CCOC(=[SH+])CBr | S | 8.695 |
| CC[OH+]C(=S)CBr | O | 7.768 |

**CN(C)C1CCNN1C**

| ion formed | atom | proton affinity (eV) |
| --- | --- | --- |
| CN1NCCC1[NH+](C)C | N | 10.108 |
| CN(C)C1CCN[NH+]1C | N | 9.965 |
| CN(C)C1CC[NH2+]N1C | N | 9.791 |

**CC(=O)NN(C(=O)O)C1CCC1**

| ion formed | atom | proton affinity (eV) |
| --- | --- | --- |
| CC(=[OH+])NN(C(=O)O)C1CCC1 | O | 9.261 |
| CC(=O)NN(C(O)=[OH+])C1CCC1 | O | 9.190 |

**N#CCNCO**

| ion formed | atom | proton affinity (eV) |
| --- | --- | --- |
| N#CC[NH2+]CO | N | 8.800 |
| [NH+]#CCNCO | N | 8.374 |

**CCOC1(F)CC1**

| ion formed | atom | proton affinity (eV) |
| --- | --- | --- |
| CC[OH+]C1(F)CC1 | O | 8.136 |